Electron affinities of radicals (computed, isolated molecules, 298.15 K, from a machine-learned potential, ±2 kJ/mol)

| radical | anion | electron affinity (kJ/mol) |
| --- | --- | --- |
| CC(C)(C)[CH]C(=O)c1cccc(O)c1 | CC(C)(C)[CH-]C(=O)c1cccc(O)c1 | 211 |
| CC(C)(C)CC(=O)c1cccc([O])c1 | CC(C)(C)CC(=O)c1cccc([O-])c1 | 253 |